Bond dissociation enthalpy by substituent, calculated (gas phase, 298.15 K, ±0.02 eV)

substituent: molecule | product | bond dissociation enthalpy (eV)
cyclopropyl: O=NOc1ncccc1C1CC1 | O=NOc1ncc[c]c1C1CC1 + [H] | 4.833
acetamido: CC(=O)Nc1cccnc1ON=O | CC(=O)Nc1[c]ccnc1ON=O + [H] | 4.919
ethynyl: C#Cc1cccnc1ON=O | C#Cc1[c]ccnc1ON=O + [H] | 4.934
cyano: N#Cc1cccnc1ON=O | N#Cc1[c]ccnc1ON=O + [H] | 4.953
carboxy: O=NOc1ncccc1C(=O)O | O=NOc1ncc[c]c1C(=O)O + [H] | 4.996

vinyl: C=CCSCC=C | [CH2]C=C + C=CC[S] | 2.618
dimethylamino: C=CCSCN(C)C | C=CC[S] + [CH2]N(C)C | 2.968
carboxy: C=CCSCC(=O)O | C=CC[S] + [CH2]C(=O)O | 3.070
methoxy: C=CCSCOC | C=CC[S] + [CH2]OC | 3.185
allyl: C=CCCSCC=C | [CH2]CC=C + C=CC[S] | 3.266

phenyl: O=C(O)N1CCN(c2ccccc2)CC1 | O=C(O)N1C[CH]N(c2ccccc2)CC1 + [H] | 3.873
vinyl: C=CN1CCN(C(=O)O)CC1 | C=CN1[CH]CN(C(=O)O)CC1 + [H] | 4.006
carbamoyl: NC(=O)N1CCN(C(=O)O)CC1 | NC(=O)N1[CH]CN(C(=O)O)CC1 + [H] | 4.040
amino: NN1CCN(C(=O)O)CC1 | NN1[CH]CN(C(=O)O)CC1 + [H] | 4.080
trifluoromethyl: O=C(O)N1CCN(C(F)(F)F)CC1 | O=C(O)N1C[CH]N(C(F)(F)F)CC1 + [H] | 4.193